Proton affinities (computed, isolated molecules, 298.15 K, from a machine-learned potential, ±0.6 kcal/mol)

**O=C(Nc1ccccn1)c1ccc2ncccc2c1**

| ion formed | atom | proton affinity (kcal/mol) |
| --- | --- | --- |
| O=C(Nc1cccc[nH+]1)c1ccc2ncccc2c1 | N | 231.6 |
| O=C(Nc1ccccn1)c1ccc2[nH+]cccc2c1 | N | 225.5 |
| [OH+]=C(Nc1ccccn1)c1ccc2ncccc2c1 | O | 214.4 |

**O=C(Nc1ccccn1)c1ccccc1**

| ion formed | atom | proton affinity (kcal/mol) |
| --- | --- | --- |
| O=C(Nc1cccc[nH+]1)c1ccccc1 | N | 231.7 |
| [OH+]=C(Nc1ccccn1)c1ccccc1 | O | 226.6 |

**O=C(Nc1ccccn1)c1cnccn1**

| ion formed | atom | proton affinity (kcal/mol) |
| --- | --- | --- |
| O=C(Nc1cccc[nH+]1)c1cnccn1 | N | 230.6 |
| [OH+]=C(Nc1ccccn1)c1cnccn1 | O | 223.6 |
| O=C(Nc1ccccn1)c1cncc[nH+]1 | N | 211.4 |
| O=C(Nc1ccccn1)c1c[nH+]ccn1 | N | 210.0 |

**O=C(Nc1cccnc1)Nc1nnnc2cnc(C(F)F)cc12**

| ion formed | atom | proton affinity (kcal/mol) |
| --- | --- | --- |
| O=C(Nc1ccc[nH+]c1)Nc1nnnc2cnc(C(F)F)cc12 | N | 228.3 |
| O=C(Nc1cccnc1)Nc1[nH+]nnc2cnc(C(F)F)cc12 | N | 217.8 |
| [OH+]=C(Nc1cccnc1)Nc1nnnc2cnc(C(F)F)cc12 | O | 210.5 |
| O=C(Nc1cccnc1)Nc1n[nH+]nc2cnc(C(F)F)cc12 | N | 208.0 |
| O=C(Nc1cccnc1)Nc1nn[nH+]c2cnc(C(F)F)cc12 | N | 207.2 |
| O=C(Nc1cccnc1)Nc1nnnc2c[nH+]c(C(F)F)cc12 | N | 204.0 |

**O=C(Nc1cccnn1)NC1CCCC(B(O)O)C1**

| ion formed | atom | proton affinity (kcal/mol) |
| --- | --- | --- |
| OB(O)C1CCCC(NC(=[OH+])Nc2cccnn2)C1 | O | 218.8 |
| O=C(Nc1ccc[nH+]n1)NC1CCCC(B(O)O)C1 | N | 216.7 |
| O=C(Nc1cccnn1)NC1CCCC(B(O)[OH2+])C1 | O | 197.9 |

**O=C(Nc1cccnn1)c1ccccc1Cl**

| ion formed | atom | proton affinity (kcal/mol) |
| --- | --- | --- |
| O=C(Nc1cccn[nH+]1)c1ccccc1Cl | N | 230.4 |
| O=C(Nc1ccc[nH+]n1)c1ccccc1Cl | N | 224.6 |
| [OH+]=C(Nc1cccnn1)c1ccccc1Cl | O | 223.2 |